## Conformers (calculated, isolated molecules, atoms numbered as in the SMILES, hydrogens last, machine-learned potential, ±0.1 kcal/mol)

### NC(=O)/C=C/Cc1cccs1

conformer: shape | ΔE (kcal/mol)
1: H12-N1-C2-O3 173°; N1-C2-C4-C5 180°; C4-C5-C6-C7 2°; C5-C6-C7-C8 -92° | 0.00
2: H12-N1-C2-O3 -8°; N1-C2-C4-C5 -178°; C4-C5-C6-C7 -119°; C5-C6-C7-C8 -125° | 0.68
3: H12-N1-C2-O3 -4°; N1-C2-C4-C5 -180°; C4-C5-C6-C7 -122°; C5-C6-C7-C8 -123° | 0.69
4: H12-N1-C2-O3 -177°; N1-C2-C4-C5 -180°; C4-C5-C6-C7 118°; C5-C6-C7-C8 -44° | 0.99
5: H12-N1-C2-O3 10°; N1-C2-C4-C5 -25°; C4-C5-C6-C7 -120°; C5-C6-C7-C8 -126° | 1.42

### NC(=O)/C=C\Cc1cccs1

1: H12-N1-C2-O3 -6°; N1-C2-C4-C5 -168°; C4-C5-C6-C7 -100°; C5-C6-C7-C8 88° | 0.00
2: H12-N1-C2-O3 -173°; N1-C2-C4-C5 -179°; C4-C5-C6-C7 117°; C5-C6-C7-C8 109° | 0.32

### NC(=O)C/C=C\C(=O)O

1: H10-N1-C2-O3 6°; N1-C2-C4-C5 90°; C2-C4-C5-C6 -98°; C5-C6-C7-O8 17°; C6-C7-O9-H16 -179°; hydrogen bond N1-H···O8 2.07 Å | 0.00
2: H10-N1-C2-O3 176°; N1-C2-C4-C5 179°; C2-C4-C5-C6 -177°; C5-C6-C7-O8 0°; C6-C7-O9-H16 180° | 2.09
3: H10-N1-C2-O3 179°; N1-C2-C4-C5 -121°; C2-C4-C5-C6 -89°; C5-C6-C7-O8 -135°; C6-C7-O9-H16 7°; hydrogen bond O9-H···O3 1.73 Å | 3.17
4: H10-N1-C2-O3 -170°; N1-C2-C4-C5 -90°; C2-C4-C5-C6 102°; C5-C6-C7-O8 166°; C6-C7-O9-H16 179° | 3.38

### NC(=O)C/C=C\C(F)(F)F

1: H11-N1-C2-O3 -7°; N1-C2-C4-C5 -94°; C2-C4-C5-C6 114°; C5-C6-C7-F8 -176° | 0.00
2: H11-N1-C2-O3 172°; N1-C2-C4-C5 147°; C2-C4-C5-C6 -140°; C5-C6-C7-F8 -54° | 0.39